Calculated positions (Å) and forces (eV/Å, ±0.009), distorted molecules. Atoms in the order of the SMILES, hydrogens last

## CC(=O)C/C=C/C1CC1

Energy above the relaxed shape: 7.39 eV

atom x y z Fx Fy Fz
C1 0.04 2.54 -1.03 -2.21 6.87 2.27
C2 -1.21 1.86 -0.99 -8.54 0.15 -1.29
O3 -2.48 2.40 -0.67 7.54 -2.80 -1.20
C4 -1.24 0.51 -1.80 2.45 0.68 6.36
C5 -0.99 -0.43 -0.53 8.30 -2.27 -3.91
C6 0.35 -1.19 -0.41 -7.88 4.12 1.06
C7 0.63 -1.94 0.78 5.90 -2.81 0.71
C8 1.85 -1.37 1.70 -13.13 3.19 -6.28
C9 0.10 -1.89 2.21 3.82 2.64 -5.42
H10 0.14 2.92 -2.02 0.40 0.08 -1.07
H11 0.86 2.12 -0.67 3.28 -2.48 1.10
H12 -0.04 3.58 -0.36 0.03 -2.51 -1.62
H13 -0.42 0.37 -2.47 -0.11 -0.01 -0.81
H14 -2.22 0.35 -1.93 -3.32 -0.55 -2.09
H15 -1.63 -0.49 0.24 -2.50 -0.15 2.37
H16 1.06 -0.99 -1.13 1.31 -0.08 -1.29
H17 1.28 -2.91 0.42 -2.47 1.45 1.03
H18 1.88 -0.39 1.88 -0.29 4.17 0.09
H19 2.48 -1.77 2.16 8.88 -7.32 6.11
H20 0.34 -2.79 2.59 -0.63 -2.69 2.47
H21 -0.53 -1.05 2.26 -0.84 0.33 1.42

## [N-]=[N+]=N/C=C/F

Energy above the relaxed shape: 3.67 eV

atom x y z Fx Fy Fz
N1 -1.31 1.76 -2.12 -1.79 -3.95 -0.03
N2 -1.32 0.71 -1.46 -1.70 14.04 -12.49
N3 -0.92 0.23 -0.58 5.79 -10.88 14.64
C4 0.43 0.00 0.13 -5.07 3.71 -5.15
C5 0.45 -0.94 0.99 4.33 0.82 0.19
F6 1.71 -1.08 1.40 1.53 -0.55 1.25
H7 1.14 0.76 -0.18 0.38 -0.66 0.25
H8 -0.09 -1.58 1.51 -3.49 -2.53 1.35

## N#C[C@](N)(CF)Cc1ccco1

Energy above the relaxed shape: 0.72 eV

atom x y z Fx Fy Fz
N1 -0.20 2.85 -0.15 5.87 13.47 0.17
C2 -0.63 1.87 -0.16 -6.71 -15.34 -0.19
C3 -1.27 0.43 -0.24 0.61 1.34 -0.04
N4 -1.24 -0.12 -1.58 0.08 0.16 0.19
C5 -2.74 0.52 0.16 0.17 0.18 -0.05
F6 -2.87 1.06 1.42 -0.01 0.00 0.02
C7 -0.53 -0.50 0.74 0.02 0.22 -0.03
C8 0.93 -0.60 0.50 -0.02 -0.03 -0.01
C9 2.01 -0.03 1.10 0.02 0.04 0.04
C10 3.16 -0.48 0.37 -0.01 -0.03 -0.03
C11 2.69 -1.28 -0.62 0.03 0.01 0.02
O12 1.33 -1.36 -0.56 -0.01 0.00 -0.01
H13 -1.50 0.58 -2.26 -0.02 -0.01 -0.02
H14 -0.31 -0.45 -1.81 -0.01 0.00 0.00
H15 -3.16 -0.48 0.16 0.01 -0.01 0.00
H16 -3.28 1.15 -0.54 -0.02 -0.01 0.00
H17 -0.70 -0.15 1.75 0.00 -0.01 -0.03
H18 -0.99 -1.49 0.64 0.00 0.02 -0.01
H19 1.98 0.63 1.94 0.00 -0.02 -0.01
H20 4.19 -0.24 0.56 0.01 0.01 0.00
H21 3.17 -1.84 -1.40 -0.01 0.00 0.00

## C#C[C@H]1NC(=O)[C@H]1CC(=O)O

Energy above the relaxed shape: 0.56 eV

atom x y z Fx Fy Fz
C1 -1.57 1.24 -1.80 0.04 0.00 0.03
C2 -0.52 1.19 -1.22 -0.03 0.01 -0.05
C3 0.75 1.14 -0.51 0.14 0.07 0.02
N4 0.88 2.11 0.58 0.00 0.02 0.01
C5 0.91 1.18 1.59 0.09 0.04 -0.10
O6 0.93 1.27 2.79 0.00 0.01 0.04
C7 0.88 0.02 0.58 -1.35 0.21 0.11
C8 -0.37 -0.90 0.75 8.42 -4.41 0.15
C9 -0.26 -1.98 -0.35 -0.98 0.88 0.19
O10 0.57 -2.09 -1.21 0.05 0.08 0.44
O11 -1.33 -2.80 -0.26 0.04 -0.22 -0.07
H12 -2.50 1.28 -2.32 -0.01 0.00 -0.01
H13 1.58 1.16 -1.21 0.00 0.01 -0.01
H14 0.74 3.10 0.60 -0.02 0.03 0.00
H15 1.83 -0.50 0.51 -0.30 -0.30 0.05
H16 -0.17 -1.47 1.71 -0.68 0.76 -0.85
H17 -1.22 -0.45 0.75 -5.39 2.85 0.03
H18 -1.25 -3.43 -0.99 -0.01 -0.06 0.01

## O=[N+]([O-])c1ccc([C@H]2C=CCCC2)cc1

Energy above the relaxed shape: 1.86 eV

atom x y z Fx Fy Fz
O1 0.32 0.46 5.52 -1.50 0.46 0.98
N2 1.10 0.55 4.61 2.30 -1.66 1.15
O3 2.33 0.56 4.82 -0.71 0.56 -0.83
C4 0.62 0.38 3.27 0.95 1.58 -0.25
C5 1.57 0.54 2.28 -7.47 -1.19 -3.20
C6 1.04 0.47 0.94 -1.24 -0.48 1.77
C7 -0.33 0.25 0.58 0.92 0.36 7.31
C8 -0.80 0.14 -0.73 -1.17 -1.46 -3.91
C9 -0.17 1.13 -1.63 0.22 2.44 -0.86
C10 0.22 0.88 -2.91 0.08 2.51 1.80
C11 0.13 -0.38 -3.59 1.35 -3.84 -0.05
C12 -0.76 -1.42 -2.82 -2.66 4.53 -0.10
C13 -0.53 -1.30 -1.33 1.74 -0.19 0.75
C14 -1.22 0.14 1.76 2.03 0.60 -1.06
C15 -0.74 0.31 3.09 -0.29 -1.25 -3.22
H16 2.51 0.65 2.47 5.53 0.69 1.07
H17 1.71 0.53 0.16 1.54 0.29 -1.69
H18 -1.90 0.31 -0.75 0.53 -0.24 0.08
H19 -0.15 2.22 -1.21 0.20 -2.03 -0.96
H20 0.65 1.72 -3.47 -0.20 -0.38 0.24
H21 -0.22 -0.23 -4.62 0.20 -0.22 0.11
H22 1.18 -0.92 -3.61 -1.50 1.22 -0.40
H23 -0.70 -2.39 -3.17 0.51 -2.16 -0.82
H24 -1.85 -1.07 -3.05 1.50 -0.73 0.49
H25 0.59 -1.60 -1.19 -1.73 0.72 0.22
H26 -1.12 -1.99 -0.74 -0.03 -0.30 -0.11
H27 -2.27 -0.03 1.56 -0.17 0.03 0.19
H28 -1.38 0.14 3.89 -0.91 0.14 1.27

## N#C[C@](O)(Cc1ccc(Cl)cc1)B(O)O

Energy above the relaxed shape: 0.69 eV

atom x y z Fx Fy Fz
N1 -4.02 -0.56 -1.76 -0.05 -0.01 -0.03
C2 -3.05 -0.50 -1.14 0.05 0.01 0.03
C3 -1.82 -0.37 -0.33 0.01 -0.03 0.01
O4 -2.17 0.04 1.00 -0.02 0.01 -0.02
C5 -0.89 0.65 -1.01 -0.01 0.04 0.02
C6 0.44 0.77 -0.32 0.33 0.06 0.25
C7 0.59 1.58 0.81 1.42 0.96 1.88
C8 1.82 1.74 1.57 -1.28 -6.62 -9.22
C9 2.89 0.93 1.00 -1.02 1.61 1.66
Cl10 4.41 1.04 1.81 0.32 -0.12 -0.02
C11 2.77 0.13 -0.13 -0.33 0.25 0.18
C12 1.54 0.05 -0.78 0.02 0.01 0.02
B13 -1.12 -1.80 -0.18 0.00 0.01 -0.01
O14 -0.97 -2.36 1.04 0.02 -0.03 -0.04
O15 -0.67 -2.40 -1.31 0.00 -0.01 0.02
H16 -2.74 0.81 0.95 0.02 -0.01 0.01
H17 -0.75 0.33 -2.05 0.01 0.00 0.01
H18 -1.40 1.62 -1.04 0.00 0.00 0.00
H19 -0.25 2.15 1.17 -0.21 -0.03 -0.13
H20 1.92 2.29 2.34 0.71 3.82 5.31
H21 3.62 -0.43 -0.49 0.03 0.03 0.06
H22 1.44 -0.58 -1.65 0.00 -0.02 -0.02
H23 -1.35 -1.80 1.72 -0.02 0.03 0.03
H24 -0.27 -3.26 -1.13 -0.01 0.02 0.00